# Conformers, computed (isolated molecules, atoms numbered as in the SMILES, hydrogens last, ±0.4 kJ/mol)

## CO[C@H]1C[C@@H](C=O)OC1=O

conformer	shape	ΔE (kJ/mol)
1	C1-O2-C3-C4 178°; C4-C5-C6-O7 -66°	0.00
2	C1-O2-C3-C4 167°; C4-C5-C6-O7 -89°	3.89
3	C1-O2-C3-C4 -177°; C4-C5-C6-O7 119°	9.69
4	C1-O2-C3-C4 75°; C4-C5-C6-O7 -89°	11.53

## CO[C@H]1C[C@H](CN)C(=O)O1

conformer	shape	ΔE (kJ/mol)
1	C1-O2-C3-C4 180°; C4-C5-C6-N7 -61°; C5-C6-N7-H20 164°	0.00
2	C1-O2-C3-C4 179°; C4-C5-C6-N7 172°; C5-C6-N7-H20 63°	3.89
3	C1-O2-C3-C4 180°; C4-C5-C6-N7 177°; C5-C6-N7-H20 53°	5.15
4	C1-O2-C3-C4 -180°; C4-C5-C6-N7 -62°; C5-C6-N7-H20 60°	6.00
5	C1-O2-C3-C4 180°; C4-C5-C6-N7 67°; C5-C6-N7-H20 -71°	8.46

## CO[C@H]1C[C@H](CO)C(=O)O1

conformer	shape	ΔE (kJ/mol)
1	C1-O2-C3-C4 179°; C4-C5-C6-O7 179°; C5-C6-O7-H20 55°; hydrogen bond O7-H···O9 2.11 Å	0.00
2	C1-O2-C3-C4 180°; C4-C5-C6-O7 -60°; C5-C6-O7-H20 -75°	0.52
3	C1-O2-C3-C4 179°; C4-C5-C6-O7 62°; C5-C6-O7-H20 73°	11.05
4	C1-O2-C3-C4 175°; C4-C5-C6-O7 -51°; C5-C6-O7-H20 -167°	12.09